# Vibrations of C[C@@H](N)[C@@]1(C#N)C[C@@](C#N)(CCO)[C@H](B(O)O)N1, C10H17BN4O3 (computed, gas phase, harmonic)

Vibrational wavenumbers, cm⁻¹: 26, 50, 66, 75, 92, 101, 112, 115, 138, 143, 180, 211, 232, 246, 264, 278, 284, 304, 317, 336, 352, 363, 421, 454, 482, 494, 497, 532, 549, 598, 614, 632, 652, 658, 689, 742, 774, 838, 860, 876, 903, 918, 933, 950, 1004, 1008, 1024, 1038, 1055, 1066, 1091, 1116, 1119, 1124, 1145, 1160, 1190, 1205, 1238, 1244, 1272, 1279, 1312, 1332, 1336, 1351, 1360, 1401, 1410, 1421, 1422, 1436, 1461, 1465, 1482, 1500, 1504, 1506, 1540, 1660, 2281, 2283, 3002, 3030, 3037, 3044, 3049, 3076, 3093, 3101, 3118, 3119, 3156, 3486, 3496, 3582, 3773, 3845, 3854
Zero-point energy: 754 kJ/mol
Entropy at 298.15 K (vibrations below 60 cm^-1 counted as 60): 588.7 J/(mol K)
Rotational constants (GHz): 0.538, 0.350, 0.300